Enthalpies of isomers (calculated, gas phase, 298.15 K):

C10H15N5O3 (±0.012 eV):

isomer	relative enthalpy (eV)
CCN1[C@H]2N[C@H]2C[C@]1(C(=O)O)N(C)c1nnco1	0.000
CCN1[C@H]2N[C@H]2C[C@@]1(C(=O)O)N(C)c1nnco1	0.290

C7H15P (±0.016 eV):

isomer	relative enthalpy (eV)
C=C(C)CCP(C)C	0.000
C=CCCCP(C)C	0.144
CP(C)CCC1CC1	0.403

C8H10O3 (±0.009 eV):

isomer	relative enthalpy (eV)
C#CCC/C(O)=C/CC(=O)O	0.000
C#CCC/C(O)=C\CC(=O)O	0.139

C10H9NO4 (±0.011 eV):

isomer	relative enthalpy (eV)
O=CCO/C=C/c1ccc([N+](=O)[O-])cc1	0.000
O=CCO/C=C\c1ccc([N+](=O)[O-])cc1	0.031

C8H13BO3 (±0.01 eV):

isomer	relative enthalpy (eV)
C=C[C@H](C=O)C[C@H](C=C)B(O)O	0.000
C=C[C@H](C=O)C[C@@H](C=C)B(O)O	0.034

C7H11N5O5 (±0.012 eV):

isomer	relative enthalpy (eV)
O=[N+]([O-])c1n[nH]c(C[C@]2(O)C[C@@H](O)OCN2)n1	0.000
O=[N+]([O-])c1n[nH]c(C[C@]2(O)C[C@H](O)OCN2)n1	0.081

C9H14Si (±0.009 eV):

isomer	relative enthalpy (eV)
C=C(C)[C@@H]1C=C[C@H]([SiH3])C=C1	0.000
C=C(C)[C@@H]1C=C[C@@H]([SiH3])C=C1	0.011

C5H7NO (±0.007 eV):

isomer	relative enthalpy (eV)
C#C[C@H]1C[N@@]1CO	0.000
C#C[C@H]1C[N@]1CO	0.027